A relaxed molecule, calculated positions (Å). Atoms in the order of the SMILES, hydrogens last

atom x y z
N1 -1.691 -1.401 3.683
C2 -1.134 -1.434 2.404
C3 0.212 -1.756 2.222
C4 0.777 -1.728 0.954
C5 0.025 -1.382 -0.168
C6 0.651 -1.306 -1.530
C7 1.166 0.059 -1.969
O8 1.703 0.214 -3.048
N9 0.990 1.075 -1.079
C10 1.364 2.419 -1.404
C11 0.152 3.283 -1.669
F12 0.521 4.538 -1.942
F13 -0.656 3.326 -0.597
F14 -0.573 2.836 -2.692
C15 -1.321 -1.064 0.024
C16 -1.895 -1.086 1.287
H17 -2.689 -1.524 3.706
H18 -1.232 -1.994 4.353
H19 0.818 -2.029 3.077
H20 1.822 -1.984 0.835
H21 1.502 -1.983 -1.608
H22 -0.056 -1.612 -2.302
H23 0.510 0.884 -0.216
H24 1.928 2.884 -0.596
H25 1.969 2.394 -2.307
H26 -1.930 -0.794 -0.829
H27 -2.940 -0.833 1.410

Bonds of each atom but hydrogen, with their lengths:
N1: C2 1.395, H17 1.006, H18 1.006
C2: N1 1.395, C3 1.396, C16 1.396
C3: C2 1.396, C4 1.388, H19 1.083
C4: C3 1.388, C5 1.394, H20 1.082
C5: C4 1.394, C6 1.501, C15 1.396
C6: C5 1.501, C7 1.524, H21 1.090, H22 1.091
C7: C6 1.524, O8 1.215, N9 1.362
O8: C7 1.215
N9: C7 1.362, C10 1.432, H23 1.006
C10: N9 1.432, C11 1.512, H24 1.090, H25 1.087
C11: C10 1.512, F12 1.336, F13 1.343, F14 1.331
F12: C11 1.336
F13: C11 1.343
F14: C11 1.331
C15: C5 1.396, C16 1.387, H26 1.082
C16: C2 1.396, C15 1.387, H27 1.082

Double bond: C7=O8
Aromatic bonds: C2:C3, C2:C16, C3:C4, C4:C5, C5:C15, C15:C16

SMILES: Nc1ccc(CC(=O)NCC(F)(F)F)cc1